**Computed geometry (gas phase, Å, at the energy minimum)**

CCOCN(CCl)[C@@H](P(C)C)[P@@](CC(C)=O)c1ncon1, C12H22ClN3O3P2

Rotational constants (GHz): 0.287, 0.200, 0.157

43
CCOCN(CCl)[C@@H](P(C)C)[P@@](CC(C)=O)c1ncon1 C12H22ClN3O3P2
H 0.776 1.089 2.684
H 3.377 1.450 -1.988
C 1.537 -2.480 1.740
H 1.255 0.933 -1.722
N -3.311 0.190 2.792
C 3.499 2.562 -0.142
H 1.697 -1.594 -1.963
H 4.587 0.843 -0.851
O 2.715 0.257 -0.442
C -2.793 -0.328 1.712
Cl -0.450 -1.447 -2.973
P 0.271 -1.248 2.233
H 2.141 0.309 1.835
H 4.253 3.262 -0.500
H 1.054 -3.394 1.393
H 2.132 -2.730 2.618
H 1.843 -0.006 3.556
H 0.968 1.312 -0.016
H -3.698 1.712 -3.142
H -2.771 0.304 -3.647
H 0.476 -2.611 -1.128
H -2.631 -0.547 -1.214
C -2.543 0.486 -0.871
H -3.559 0.840 -0.673
C -1.954 1.341 -1.973
H 2.195 -2.087 0.964
H -2.158 1.938 -4.010
H -1.006 -1.679 0.253
O -0.960 2.012 -1.794
H -4.629 -2.710 2.611
C -0.391 -0.816 0.528
C 1.369 0.179 2.592
O -4.161 -0.819 3.272
H 2.525 3.035 -0.255
P -1.591 0.619 0.709
C 3.588 1.267 -0.928
C 1.350 0.552 -0.699
C -2.688 1.328 -3.285
N 0.581 -0.640 -0.534
N -3.241 -1.611 1.428
C -4.047 -1.826 2.411
H 3.676 2.376 0.916
C 0.719 -1.623 -1.497

CN(C)/C(=C\C(C)(C)C)C1CC1, C11H21N

Rotational constants (GHz): 1.198, 0.687, 0.547

33
CN(C)/C(=C\C(C)(C)C)C1CC1 C11H21N
C 0.091 -2.623 -0.147
C 1.008 1.790 0.764
H -0.374 -0.130 1.933
H -1.473 -0.877 -1.566
H 0.863 2.319 -1.931
H -0.944 -2.500 2.382
H -2.480 -2.214 -0.988
C -0.253 -0.348 0.878
C 0.305 1.387 -2.087
H 2.282 -0.312 -2.484
H 2.070 1.936 0.606
C -1.960 -1.302 -0.691
H -0.752 1.585 -1.915
H 2.808 0.865 -1.273
H -0.412 -3.557 -0.408
H 0.434 1.079 -3.124
H -2.702 -0.592 -0.323
C -1.649 -2.249 1.588
C 0.459 0.536 0.169
N 0.742 0.300 -1.222
C -0.928 -1.618 0.396
C 0.194 3.063 0.729
H 1.177 2.837 2.710
H -0.809 2.987 0.337
H 0.576 -2.231 -1.038
H -0.357 1.881 2.516
H 0.705 3.989 0.512
C 2.149 0.003 -1.449
H 2.460 -0.810 -0.796
H -2.158 -3.164 1.285
H -2.395 -1.566 1.999
C 0.470 2.379 2.035
H 0.853 -2.845 0.601

C1CCCC(CCCc2nn[nH]n2)CC1, C11H20N4

Rotational constants (GHz): 1.134, 0.279, 0.253

35
C1CCCC(CCCc2nn[nH]n2)CC1 C11H20N4
H -3.637 -1.254 -0.227
H 1.189 1.814 -0.059
H -0.990 -0.918 1.250
H 1.627 -0.625 -1.841
C -2.875 1.538 0.077
H -0.300 -1.284 -1.313
C 3.564 -0.700 0.050
C 0.920 0.803 -0.379
C 3.339 0.339 -0.992
H 1.038 0.163 0.502
H 1.811 1.054 -2.315
C -1.597 -1.259 0.406
C -3.075 -0.970 0.668
C 1.888 0.366 -1.470
N 4.130 -0.476 1.229
H -3.019 0.689 2.031
H -1.903 -0.684 -1.632
H -0.607 1.222 -1.809
H -3.430 -1.618 1.472
N 3.548 -2.612 1.003
H -1.029 1.503 1.166
C -0.549 0.785 -0.806
H -1.467 -2.341 0.361
N 3.202 -2.000 -0.099
C -1.354 1.686 0.137
H -3.331 2.492 0.348
H -3.196 1.326 -0.947
H -1.074 2.719 -0.082
H 3.627 1.304 -0.574
H 4.449 -1.891 2.682
N 4.094 -1.687 1.764
C -1.088 -0.650 -0.904
C -3.411 0.472 1.032
H 4.002 0.134 -1.834
H -4.497 0.564 1.102

Cc1ccc(C(F)F)s1, C6H6F2S

Rotational constants (GHz): 3.235, 0.859, 0.776

15
Cc1ccc(C(F)F)s1 C6H6F2S
C 1.122 0.734 -0.058
H 1.674 1.047 -2.667
F -0.238 1.089 -3.223
H -1.095 -0.658 3.077
C 0.421 0.258 -1.128
C 0.765 0.457 -2.555
H 0.929 0.643 2.148
C -1.486 -0.937 2.101
S -0.960 -0.636 -0.631
F 0.948 -0.732 -3.191
C -0.604 -0.376 1.033
H -1.530 -2.024 2.049
H 2.024 1.320 -0.157
H -2.502 -0.555 2.019
C 0.532 0.369 1.182

Cc1ccc(NO)cc1/N=C\c1cccc(CCO)c1, C16H18N2O2

Rotational constants (GHz): 0.432, 0.330, 0.248

38
Cc1ccc(NO)cc1/N=C\c1cccc(CCO)c1 C16H18N2O2
H -1.247 -1.965 3.274
C 2.087 2.092 0.467
H -0.539 2.661 -1.261
H 1.099 -3.724 0.229
C -2.168 -1.169 1.500
H -3.461 1.727 0.247
H -2.989 -1.720 3.400
H 0.594 3.610 0.709
N -1.940 1.384 -1.864
H 2.795 2.762 -0.023
H 2.684 -2.909 -1.442
H 3.874 1.205 -1.383
H 4.168 -1.095 -2.239
C -1.327 -0.713 -0.737
C 1.572 -1.631 -0.122
O -1.122 0.887 -2.913
C 0.648 -2.732 0.231
C 0.681 2.622 0.249
O 0.421 2.708 -1.145
C -2.190 -2.028 2.729
C 2.275 0.691 -0.052
C 3.243 0.406 -1.016
C -2.887 0.810 0.284
C -1.348 -1.501 0.417
H -0.047 1.962 0.729
C 3.404 -0.886 -1.503
H -3.572 0.268 2.233
C -2.934 -0.007 1.404
H -2.834 1.564 -2.301
H 0.702 -0.137 1.144
C 1.458 -0.341 0.398
H 2.297 2.126 1.539
H -2.329 -3.075 2.461
H -0.705 -0.992 -1.572
H -0.265 1.291 -2.720
C -2.072 0.451 -0.789
N -0.602 -2.697 0.491
C 2.575 -1.905 -1.054

CCO[C@@H]1CNCC[C@@H]1NC(=O)Nc1ccn(C#N)c1Br, C13H18BrN5O2

Rotational constants (GHz): 0.512, 0.098, 0.095

39
CCO[C@@H]1CNCC[C@@H]1NC(=O)Nc1ccn(C#N)c1Br C13H18BrN5O2
N 0.652 -2.217 -5.169
H 2.739 -1.808 -5.388
O 1.228 0.901 -1.487
H -1.394 -1.995 3.802
C -0.688 -2.377 3.067
H -1.242 -2.683 2.182
H 0.389 2.376 0.263
C -0.966 3.190 2.555
H -0.321 3.996 2.195
N -0.380 -0.574 -2.172
C -0.291 1.648 0.705
C 0.328 -1.319 2.712
H 1.615 2.491 2.515
H 1.041 -1.696 1.971
N -0.771 0.807 -0.379
Br -2.075 -2.415 -4.361
H -2.183 1.625 1.717
H -1.367 -0.767 -2.126
N -0.199 2.420 3.528
C 1.863 -1.653 -4.786
C 1.666 -0.954 -3.635
C 0.121 0.417 -1.348
O -0.364 -0.205 2.174
H -0.804 1.720 3.943
C 0.918 1.737 2.893
C -0.316 -1.853 -4.235
C -1.459 2.365 1.368
C 0.448 -2.969 -6.258
H 2.399 -0.391 -3.090
H -1.807 3.657 3.067
H -0.192 -3.251 3.485
H -1.957 3.000 0.634
H 1.453 1.158 3.645
H 1.378 0.405 1.243
N 0.284 -3.620 -7.203
H 0.897 -1.023 3.599
C 0.283 -1.079 -3.282
H -1.422 0.099 -0.075
C 0.497 0.838 1.732